## Bond strengths (computed, isolated molecules, 298.15 K, machine-learned potential, ±0.6 kcal/mol)

### N#CC(CCN)CCc1ccccc1

{"bond": "C-C", "radicals_formed": "[CH2]C(C#N)CCN + [CH2]c1ccccc1", "bond_dissociation_enthalpy_kcal_per_mol": 79.6}
{"bond": "C-C", "radicals_formed": "N#C[CH]CCc1ccccc1 + [CH2]CN", "bond_dissociation_enthalpy_kcal_per_mol": 82.9}
{"bond": "C-C", "radicals_formed": "[CH2]C(C#N)CCc1ccccc1 + [CH2]N", "bond_dissociation_enthalpy_kcal_per_mol": 83.6}
{"bond": "C-C", "radicals_formed": "N#C[CH]CCN + [CH2]Cc1ccccc1", "bond_dissociation_enthalpy_kcal_per_mol": 83.8}
{"bond": "C-N", "radicals_formed": "[CH2]CC(C#N)CCc1ccccc1 + [NH2]", "bond_dissociation_enthalpy_kcal_per_mol": 85.6}
{"bond": "C-H", "radicals_formed": "N#CC(C[CH]c1ccccc1)CCN + [H]", "bond_dissociation_enthalpy_kcal_per_mol": 89.8}
{"bond": "C-H", "radicals_formed": "N#C[C](CCN)CCc1ccccc1 + [H]", "bond_dissociation_enthalpy_kcal_per_mol": 90.1}
{"bond": "C-H", "radicals_formed": "N#CC(C[CH]N)CCc1ccccc1 + [H]", "bond_dissociation_enthalpy_kcal_per_mol": 93.0}
{"bond": "N-H", "radicals_formed": "N#CC(CC[NH])CCc1ccccc1 + [H]", "bond_dissociation_enthalpy_kcal_per_mol": 100.0}
{"bond": "C-H", "radicals_formed": "N#CC([CH]CN)CCc1ccccc1 + [H]", "bond_dissociation_enthalpy_kcal_per_mol": 100.3}
{"bond": "C-H", "radicals_formed": "N#CC([CH]Cc1ccccc1)CCN + [H]", "bond_dissociation_enthalpy_kcal_per_mol": 100.5}
{"bond": "C-C", "radicals_formed": "[CH2]CC(C#N)CCN + [c]1ccccc1", "bond_dissociation_enthalpy_kcal_per_mol": 103.2}
{"bond": "C-H", "radicals_formed": "N#CC(CCN)CCc1[c]cccc1 + [H]", "bond_dissociation_enthalpy_kcal_per_mol": 112.4}
{"bond": "C-H", "radicals_formed": "N#CC(CCN)CCc1c[c]ccc1 + [H]", "bond_dissociation_enthalpy_kcal_per_mol": 112.5}
{"bond": "C-H", "radicals_formed": "N#CC(CCN)CCc1cc[c]cc1 + [H]", "bond_dissociation_enthalpy_kcal_per_mol": 113.0}
{"bond": "C-C", "radicals_formed": "[C]#N + NCC[CH]CCc1ccccc1", "bond_dissociation_enthalpy_kcal_per_mol": 121.5}

### N#CCC(CCN)C(F)(F)F

{"bond": "C-C", "radicals_formed": "[CH2]C#N + NCC[CH]C(F)(F)F", "bond_dissociation_enthalpy_kcal_per_mol": 82.8}
{"bond": "C-C", "radicals_formed": "[CH2]C(CC#N)C(F)(F)F + [CH2]N", "bond_dissociation_enthalpy_kcal_per_mol": 84.0}
{"bond": "C-N", "radicals_formed": "[CH2]CC(CC#N)C(F)(F)F + [NH2]", "bond_dissociation_enthalpy_kcal_per_mol": 87.3}
{"bond": "C-H", "radicals_formed": "N#CCC(C[CH]N)C(F)(F)F + [H]", "bond_dissociation_enthalpy_kcal_per_mol": 91.7}
{"bond": "C-C", "radicals_formed": "N#CC[CH]C(F)(F)F + [CH2]CN", "bond_dissociation_enthalpy_kcal_per_mol": 93.8}
{"bond": "C-H", "radicals_formed": "N#C[CH]C(CCN)C(F)(F)F + [H]", "bond_dissociation_enthalpy_kcal_per_mol": 94.0}
{"bond": "C-C", "radicals_formed": "N#CC[CH]CCN + F[C](F)F", "bond_dissociation_enthalpy_kcal_per_mol": 98.3}
{"bond": "C-H", "radicals_formed": "N#CC[C](CCN)C(F)(F)F + [H]", "bond_dissociation_enthalpy_kcal_per_mol": 98.9}
{"bond": "C-H", "radicals_formed": "N#CCC([CH]CN)C(F)(F)F + [H]", "bond_dissociation_enthalpy_kcal_per_mol": 99.6}
{"bond": "N-H", "radicals_formed": "N#CCC(CC[NH])C(F)(F)F + [H]", "bond_dissociation_enthalpy_kcal_per_mol": 100.9}
{"bond": "C-C", "radicals_formed": "[C]#N + [CH2]C(CCN)C(F)(F)F", "bond_dissociation_enthalpy_kcal_per_mol": 120.3}
{"bond": "C-F", "radicals_formed": "N#CCC(CCN)[C](F)F + [F]", "bond_dissociation_enthalpy_kcal_per_mol": 127.0}